Acidities, calculated (gas phase, 298.15 K, from a machine-learned potential, ±0.03 eV)

**CC(=O)Oc1ccc2ccc(F)cc2n1**

ion formed: atom; deprotonation enthalpy (eV)
[CH2-]C(=O)Oc1ccc2ccc(F)cc2n1: C; 15.367

**CN(C)c1cccc2cc(-c3ccccc3)[nH]c12**

CN(C)c1cccc2cc(-c3ccccc3)[n-]c12: N; 14.875